**Computed reaction thermochemistry (gas phase, 298.15 K, from a machine-learned potential, ±0.6 kcal/mol)**

reaction: ΔH (kcal/mol) | Gibbs energy of reaction (kcal/mol) | log10 K
- COC1CCCCC1F + chlorine, ClCl → COC1CCC(Cl)CC1F + hydrogen chloride, Cl: -31.4 | -30.5 | 22.3